Reaction energies (computed, isolated molecules, 298.15 K, ±0.02 eV)

reaction,reaction enthalpy (eV)
O=C(C[SiH3])CCl + O (water) = O=C(CO)C[SiH3] + Cl (hydrogen chloride),0.048
O=C(C[SiH3])CCl + C (methane) = CC(=O)CCl + C[SiH3],0.057